# Conformers, calculated (gas phase, atoms numbered as in the SMILES, hydrogens last, ±0.1 kcal/mol)

## COCC[C@@H](O)c1ccccc1

conformer	shape	energy above the lowest (kcal/mol)
1	C1-O2-C3-C4 -173°; O2-C3-C4-C5 59°; C3-C4-C5-O6 -72°; C4-C5-O6-H21 41°; C4-C5-C7-C8 -109°; hydrogen bond O6-H···O2 1.93 Å	0.00
2	C1-O2-C3-C4 178°; O2-C3-C4-C5 -63°; C3-C4-C5-O6 68°; C4-C5-O6-H21 -39°; C4-C5-C7-C8 82°; hydrogen bond O6-H···O2 1.93 Å	0.17
3	C1-O2-C3-C4 -76°; O2-C3-C4-C5 -60°; C3-C4-C5-O6 65°; C4-C5-O6-H21 -47°; C4-C5-C7-C8 79°; hydrogen bond O6-H···O2 1.95 Å	1.21
4	C1-O2-C3-C4 81°; O2-C3-C4-C5 61°; C3-C4-C5-O6 -65°; C4-C5-O6-H21 41°; C4-C5-C7-C8 72°; hydrogen bond O6-H···O2 1.92 Å	1.72

## COc1ccc([C@@H](O)CC2CC2)cc1

conformer	shape	energy above the lowest (kcal/mol)
1	C1-O2-C3-C4 179°; C5-C6-C7-O8 -51°; C6-C7-O8-H21 -50°; C6-C7-C9-C10 63°; C7-C9-C10-C11 152°	0.00
2	C1-O2-C3-C4 179°; C5-C6-C7-O8 135°; C6-C7-O8-H21 -51°; C6-C7-C9-C10 61°; C7-C9-C10-C11 82°	0.06
3	C1-O2-C3-C4 -179°; C5-C6-C7-O8 135°; C6-C7-O8-H21 -50°; C6-C7-C9-C10 65°; C7-C9-C10-C11 -86°	0.23
4	C1-O2-C3-C4 -180°; C5-C6-C7-O8 -47°; C6-C7-O8-H21 -52°; C6-C7-C9-C10 177°; C7-C9-C10-C11 -154°	0.26
5	C1-O2-C3-C4 -180°; C5-C6-C7-O8 154°; C6-C7-O8-H21 -53°; C6-C7-C9-C10 -61°; C7-C9-C10-C11 89°	0.69

## COc1ccc([C@@H](O)CCO)cc1

conformer	shape	energy above the lowest (kcal/mol)
1	C1-O2-C3-C4 179°; C5-C6-C7-O8 -53°; C6-C7-O8-H20 -52°; C6-C7-C9-C10 179°; C7-C9-C10-O11 74°; hydrogen bond O11-H···O8 1.98 Å	0.00
2	C1-O2-C3-C4 -1°; C5-C6-C7-O8 -31°; C6-C7-O8-H20 -51°; C6-C7-C9-C10 -62°; C7-C9-C10-O11 -69°; hydrogen bond O11-H···O8 1.96 Å	0.60
3	C1-O2-C3-C4 178°; C5-C6-C7-O8 155°; C6-C7-O8-H20 165°; C6-C7-C9-C10 174°; C7-C9-C10-O11 63°; hydrogen bond O8-H···O11 1.96 Å	0.90
4	C1-O2-C3-C4 -2°; C5-C6-C7-O8 141°; C6-C7-O8-H20 164°; C6-C7-C9-C10 169°; C7-C9-C10-O11 62°; hydrogen bond O8-H···O11 1.94 Å	0.97
5	C1-O2-C3-C4 179°; C5-C6-C7-O8 -21°; C6-C7-O8-H20 85°; C6-C7-C9-C10 -62°; C7-C9-C10-O11 -62°; hydrogen bond O8-H···O11 1.95 Å	1.54

## COc1ccc([C@@H](O)CF)cc1

conformer	shape	energy above the lowest (kcal/mol)
1	C1-O2-C3-C4 1°; C5-C6-C7-O8 -31°; C6-C7-O8-H19 171°; C6-C7-C9-F10 -179°	0.00
2	C1-O2-C3-C4 -180°; C5-C6-C7-O8 -39°; C6-C7-O8-H19 -47°; C6-C7-C9-F10 65°	1.65
3	C1-O2-C3-C4 180°; C5-C6-C7-O8 -92°; C6-C7-O8-H19 66°; C6-C7-C9-F10 -71°	2.60
4	C1-O2-C3-C4 -179°; C5-C6-C7-O8 98°; C6-C7-O8-H19 64°; C6-C7-C9-F10 -70°	2.62
5	C1-O2-C3-C4 1°; C5-C6-C7-O8 154°; C6-C7-O8-H19 -171°; C6-C7-C9-F10 66°	3.18

## COc1ccc([C@@H](O)Cc2ccncc2)cc1

conformer	shape	energy above the lowest (kcal/mol)
1	C1-O2-C3-C4 1°; C5-C6-C7-O8 138°; C6-C7-O8-H24 -50°; C6-C7-C9-C10 63°; C7-C9-C10-C11 88°	0.00
2	C1-O2-C3-C4 -179°; C5-C6-C7-O8 140°; C6-C7-O8-H24 -50°; C6-C7-C9-C10 63°; C7-C9-C10-C11 90°	0.26
3	C1-O2-C3-C4 179°; C5-C6-C7-O8 148°; C6-C7-O8-H24 -48°; C6-C7-C9-C10 -57°; C7-C9-C10-C11 97°	0.34
4	C1-O2-C3-C4 0°; C5-C6-C7-O8 144°; C6-C7-O8-H24 -48°; C6-C7-C9-C10 -58°; C7-C9-C10-C11 98°	0.58
5	C1-O2-C3-C4 1°; C5-C6-C7-O8 -12°; C6-C7-O8-H24 74°; C6-C7-C9-C10 -66°; C7-C9-C10-C11 84°	1.06